## Calculated reaction enthalpies from bond strengths (gas phase, 298.15 K, bond dissociation enthalpies in kJ/mol, ±2 kJ/mol)

O=C(CCc1ccccc1)NCBr + [H][H] (hydrogen) -> Br (hydrogen bromide) + CNC(=O)CCc1ccccc1; broken Br-C in O=C(CCc1ccccc1)NCBr 270.8, H-H in [H][H] (hydrogen) 435.4; formed Br-H in Br (hydrogen bromide) 364.7, C-H in CNC(=O)CCc1ccccc1 392.9; ΔH 706.2 - 757.6 = -51.4 kJ/mol